Conformers, calculated (gas phase, atoms numbered as in the SMILES, hydrogens last, ±0.4 kJ/mol):

COc1ccc2ccc(C#N)cc2n1:

{"conformer": "1", "shape": "C1-O2-C3-C4 180°", "delta_e_kj_per_mol": 0.0}
{"conformer": "2", "shape": "C1-O2-C3-C4 -1°", "delta_e_kj_per_mol": 25.0}

COc1ccc2ccc(C#N)nc2c1:

{"conformer": "1", "shape": "C1-O2-C3-C4 180°", "delta_e_kj_per_mol": 0.0}
{"conformer": "2", "shape": "C1-O2-C3-C4 0°", "delta_e_kj_per_mol": 10.4}

COc1ccc2ccc(C(C)(C)C)cc2n1:

{"conformer": "1", "shape": "C1-O2-C3-C4 -180°; C8-C9-C10-C11 -180°", "delta_e_kj_per_mol": 0.0}
{"conformer": "2", "shape": "C1-O2-C3-C4 -179°; C8-C9-C10-C11 0°", "delta_e_kj_per_mol": 2.8}
{"conformer": "3", "shape": "C1-O2-C3-C4 0°; C8-C9-C10-C11 -180°", "delta_e_kj_per_mol": 23.7}
{"conformer": "4", "shape": "C1-O2-C3-C4 0°; C8-C9-C10-C11 0°", "delta_e_kj_per_mol": 27.2}

COc1ccc2ccc(C(C)C)cc2n1:

{"conformer": "1", "shape": "C1-O2-C3-C4 -180°; C8-C9-C10-C11 -62°", "delta_e_kj_per_mol": 0.0}
{"conformer": "2", "shape": "C1-O2-C3-C4 -180°; C8-C9-C10-C11 118°", "delta_e_kj_per_mol": 1.5}
{"conformer": "3", "shape": "C1-O2-C3-C4 0°; C8-C9-C10-C11 62°", "delta_e_kj_per_mol": 23.8}
{"conformer": "4", "shape": "C1-O2-C3-C4 0°; C8-C9-C10-C11 -117°", "delta_e_kj_per_mol": 25.6}

COc1ccc2ccc(C(F)(F)F)cc2n1:

{"conformer": "1", "shape": "C1-O2-C3-C4 180°; C8-C9-C10-F11 60°", "delta_e_kj_per_mol": 0.0}
{"conformer": "2", "shape": "C1-O2-C3-C4 -3°; C8-C9-C10-F11 -59°", "delta_e_kj_per_mol": 24.6}

COc1ccc2ccc(C(N)=O)nc2c1:

{"conformer": "1", "shape": "C1-O2-C3-C4 -180°; C8-C9-C10-N11 179°; C9-C10-N11-H23 179°", "delta_e_kj_per_mol": 0.0}
{"conformer": "2", "shape": "C1-O2-C3-C4 0°; C8-C9-C10-N11 -179°; C9-C10-N11-H23 -180°", "delta_e_kj_per_mol": 8.8}